**Computed reaction enthalpies from bond strengths (isolated molecules, 298.15 K, bond dissociation enthalpies in kcal/mol, from a machine-learned potential, ±0.5 kcal/mol)**

CC(C)C#CCN + methane (C) → CC#CC(C)C + methylamine (CN): ΔH 3.1 kcal/mol
  broken: C-C in CC(C)C#CCN 116.1, C-H in methane (C) 104.7
  formed: C-C in CC#CC(C)C 125.0, C-H in methylamine (CN) 92.7